Enthalpies of isomers, calculated (gas phase, 298.15 K):

C10H12O3 (±1 kJ/mol)

{"isomer": "CO/C=C(\\O)COc1ccccc1", "delta_h_relative_to_the_lowest_isomer_listed_kj_per_mol": 0.0}
{"isomer": "CO/C=C(/O)COc1ccccc1", "delta_h_relative_to_the_lowest_isomer_listed_kj_per_mol": 8.2}

C12H13ClO (±3 kJ/mol)

{"isomer": "CC(=O)C/C=C(/C)c1ccc(Cl)cc1", "delta_h_relative_to_the_lowest_isomer_listed_kj_per_mol": 3.9}
{"isomer": "CC(=O)C/C(C)=C\\c1ccc(Cl)cc1", "delta_h_relative_to_the_lowest_isomer_listed_kj_per_mol": 0.0}
{"isomer": "O/C(=C\\C1CC1)Cc1ccc(Cl)cc1", "delta_h_relative_to_the_lowest_isomer_listed_kj_per_mol": 89.7}
{"isomer": "O=C(CC1CCC1)c1ccc(Cl)cc1", "delta_h_relative_to_the_lowest_isomer_listed_kj_per_mol": 40.0}